## Reaction energies (computed, isolated molecules, 298.15 K, ±3 kJ/mol)

| reaction | type | ΔH (kJ/mol) |
| --- | --- | --- |
| CC(=O)Oc1cccc(F)c1 + O ⇌ CC(=O)O + Oc1cccc(F)c1 | hydrolysis of the C(=O)-O bond | -11 |
| CC(=O)Oc1cccc(F)c1 + ClCl ⇌ CC(=O)Oc1cc(F)ccc1Cl + Cl | chlorination of the aromatic ring | -116 |
| CC(=O)Oc1cccc(F)c1 + O[N+](=O)[O-] ⇌ CC(=O)Oc1cc(F)cc([N+](=O)[O-])c1 + O | nitration of the aromatic ring with nitric acid | -118 |
| CC(=O)Oc1cccc(F)c1 + ClCl ⇌ O=C(CCl)Oc1cccc(F)c1 + Cl | chlorination of a saturated carbon | -94 |
| CC(=O)Oc1cccc(F)c1 + C ⇌ CC + O=COc1cccc(F)c1 | exchange of groups with methane | 43 |
| CC(=O)Oc1cccc(F)c1 + ClCl ⇌ CC(=O)Oc1cccc(F)c1Cl + Cl | chlorination of the aromatic ring | -108 |
| CC(=O)Oc1cccc(F)c1 + O[N+](=O)[O-] ⇌ CC(=O)Oc1cc(F)ccc1[N+](=O)[O-] + O | nitration of the aromatic ring with nitric acid | -109 |
| CC(=O)Oc1cccc(N)c1 + O[N+](=O)[O-] ⇌ CC(=O)Oc1ccc([N+](=O)[O-])c(N)c1 + O | nitration of the aromatic ring with nitric acid | -135 |
| CC(=O)Oc1cccc(N)c1 + ClCl ⇌ Nc1cccc(OC(=O)CCl)c1 + Cl | chlorination of a saturated carbon | -96 |
| CC(=O)Oc1cccc(N)c1 + C ⇌ CC + Nc1cccc(OC=O)c1 | exchange of groups with methane | 42 |
| CC(=O)Oc1cccc(N)c1 + O ⇌ CC(=O)O + Nc1cccc(O)c1 | hydrolysis of the C(=O)-O bond | -10 |
| CC(=O)Oc1cccc(N)c1 + ClCl ⇌ CC(=O)Oc1cccc(N)c1Cl + Cl | chlorination of the aromatic ring | -123 |
| CC(=O)Oc1cccc(N)c1 + O[N+](=O)[O-] ⇌ CC(=O)Oc1cccc(N)c1[N+](=O)[O-] + O | nitration of the aromatic ring with nitric acid | -116 |
| CC(=O)Oc1cccc(N)c1 + ClCl ⇌ CC(=O)Oc1ccc(Cl)c(N)c1 + Cl | chlorination of the aromatic ring | -126 |
| CC(=O)Oc1cccc(S)c1 + ClCl ⇌ O=C(CCl)Oc1cccc(S)c1 + Cl | chlorination of a saturated carbon | -94 |
| CC(=O)Oc1cccc(S)c1 + O ⇌ CC(=O)O + Oc1cccc(S)c1 | hydrolysis of the C(=O)-O bond | -10 |
| CC(=O)Oc1cccc(S)c1 + ClCl ⇌ CC(=O)Oc1cc(S)ccc1Cl + Cl | chlorination of the aromatic ring | -117 |
| CC(=O)Oc1cccc(S)c1 + C ⇌ CC + O=COc1cccc(S)c1 | exchange of groups with methane | 43 |
| CC(=O)Oc1cccc(S)c1 + O[N+](=O)[O-] ⇌ CC(=O)Oc1cc(S)cc([N+](=O)[O-])c1 + O | nitration of the aromatic ring with nitric acid | -122 |
| CC(=O)Oc1cccc(S)c1 + O[N+](=O)[O-] ⇌ CC(=O)Oc1cc(S)ccc1[N+](=O)[O-] + O | nitration of the aromatic ring with nitric acid | -112 |
| CC(=O)Oc1cccc(S)c1 + ClCl ⇌ CC(=O)Oc1ccc(Cl)c(S)c1 + Cl | chlorination of the aromatic ring | -121 |
| CC(=O)Oc1cccc([N+](=O)[O-])c1 + 3 [H][H] ⇌ CC(=O)Oc1cccc(N)c1 + 2 O | reduction of the nitro group with hydrogen | -461 |
| CC(=O)Oc1cccc([N+](=O)[O-])c1 + O ⇌ CC(=O)O + O=[N+]([O-])c1cccc(O)c1 | hydrolysis of the C(=O)-O bond | -11 |
| CC(=O)Oc1cccc([N+](=O)[O-])c1 + ClCl ⇌ CC(=O)Oc1ccc(Cl)c([N+](=O)[O-])c1 + Cl | chlorination of the aromatic ring | -91 |
| CC(=O)Oc1cccc([N+](=O)[O-])c1 + O[N+](=O)[O-] ⇌ CC(=O)Oc1cc([N+](=O)[O-])cc([N+](=O)[O-])c1 + O | nitration of the aromatic ring with nitric acid | -111 |
| CC(=O)Oc1cccc([N+](=O)[O-])c1 + O[N+](=O)[O-] ⇌ CC(=O)Oc1cccc([N+](=O)[O-])c1[N+](=O)[O-] + O | nitration of the aromatic ring with nitric acid | -72 |
| CC(=O)Oc1cccc([N+](=O)[O-])c1 + ClCl ⇌ O=C(CCl)Oc1cccc([N+](=O)[O-])c1 + Cl | chlorination of a saturated carbon | -91 |
| CC(=O)Oc1cccc([N+](=O)[O-])c1 + C ⇌ CC + O=COc1cccc([N+](=O)[O-])c1 | exchange of groups with methane | 46 |
| CC(=O)Oc1cccc([N+](=O)[O-])c1 + ClCl ⇌ CC(=O)Oc1cc(Cl)cc([N+](=O)[O-])c1 + Cl | chlorination of the aromatic ring | -114 |
| CC(=O)c1cccc(C#N)c1 + O ⇌ CC(O)(O)c1cccc(C#N)c1 | hydration of the carbonyl group | -16 |
| CC(=O)c1cccc(C#N)c1 + ClCl ⇌ N#Cc1cccc(C(=O)CCl)c1 + Cl | chlorination of a saturated carbon | -99 |
| CC(=O)c1cccc(C#N)c1 + NO ⇌ CC(=NO)c1cccc(C#N)c1 + O | oxime formation | -45 |
| CC(=O)c1cccc(C#N)c1 + CO ⇌ COC(C)(O)c1cccc(C#N)c1 | addition of methanol to the carbonyl group | -34 |
| CC(=O)c1cccc(C#N)c1 + O ⇌ CC(=O)c1cccc(C(N)=O)c1 | addition of water to the C≡N bond | -77 |
| CC(=O)c1cccc(C#N)c1 + C#N ⇌ CC(O)(C#N)c1cccc(C#N)c1 | addition of hydrogen cyanide to the carbonyl group | -32 |
| CC(=O)c1cccc(C#N)c1 + C ⇌ CC + N#Cc1cccc(C=O)c1 | exchange of groups with methane | 39 |
| CC(=O)c1cccc(C#N)c1 + ClCl ⇌ CC(=O)c1cc(Cl)cc(C#N)c1 + Cl | chlorination of the aromatic ring | -116 |
| CC(=O)c1cccc(C(C)(C)C)c1 + O[N+](=O)[O-] ⇌ CC(=O)c1cc([N+](=O)[O-])cc(C(C)(C)C)c1 + O | nitration of the aromatic ring with nitric acid | -128 |
| CC(=O)c1cccc(C(C)(C)C)c1 + ClCl ⇌ CC(=O)c1cccc(C(C)(C)CCl)c1 + Cl | chlorination of a saturated carbon | -119 |
| CC(=O)c1cccc(C(C)(C)C)c1 + O ⇌ CC(C)(C)c1cccc(C(C)(O)O)c1 | hydration of the carbonyl group | -12 |
| CC(=O)c1cccc(C(C)(C)C)c1 + C ⇌ CC + CC(C)(C)c1cccc(C=O)c1 | exchange of groups with methane | 36 |
| CC(=O)c1cccc(C(C)(C)C)c1 + O[N+](=O)[O-] ⇌ CC(=O)c1ccc([N+](=O)[O-])c(C(C)(C)C)c1 + O | nitration of the aromatic ring with nitric acid | -96 |
| CC(=O)c1cccc(C(C)(C)C)c1 + C#N ⇌ CC(C)(C)c1cccc(C(C)(O)C#N)c1 | addition of hydrogen cyanide to the carbonyl group | -33 |
| CC(=O)c1cccc(C(C)(C)C)c1 + ClCl ⇌ CC(=O)c1ccc(Cl)c(C(C)(C)C)c1 + Cl | chlorination of the aromatic ring | -109 |
| CC(=O)c1cccc(C(C)(C)C)c1 + ClCl ⇌ CC(=O)c1cccc(C(C)(C)C)c1Cl + Cl | chlorination of the aromatic ring | -85 |
| CC(=O)c1cccc(C(C)=O)c1 + O[N+](=O)[O-] ⇌ CC(=O)c1cc(C(C)=O)cc([N+](=O)[O-])c1 + O | nitration of the aromatic ring with nitric acid | -120 |
| CC(=O)c1cccc(C(C)=O)c1 + O[N+](=O)[O-] ⇌ CC(=O)c1ccc([N+](=O)[O-])c(C(C)=O)c1 + O | nitration of the aromatic ring with nitric acid | -96 |
| CC(=O)c1cccc(C(C)=O)c1 + C#N ⇌ CC(=O)c1cccc(C(C)(O)C#N)c1 | addition of hydrogen cyanide to the carbonyl group | -32 |
| CC(=O)c1cccc(C(C)=O)c1 + NO ⇌ CC(=O)c1cccc(C(C)=NO)c1 + O | oxime formation | -43 |
| CC(=O)c1cccc(C(C)=O)c1 + [H][H] ⇌ CC(=O)c1cccc(C(C)O)c1 | hydrogenation of the C=O bond | -51 |
| CC(=O)c1cccc(C(C)=O)c1 + CN ⇌ CN=C(C)c1cccc(C(C)=O)c1 + O | imine formation with methylamine | -1 |
| CC(=O)c1cccc(C(C)=O)c1 + C ⇌ CC(=O)c1cccc(C)c1 + CC=O | exchange of groups with methane | 42 |
| CC(=O)c1cccc(C(C)=O)c1 + ClCl ⇌ CC(=O)c1cccc(C(=O)CCl)c1 + Cl | chlorination of a saturated carbon | -99 |
| CC(=O)c1cccc(CO)c1 + O[N+](=O)[O-] ⇌ CC(=O)c1cccc(CO)c1[N+](=O)[O-] + O | nitration of the aromatic ring with nitric acid | -101 |
| CC(=O)c1cccc(CO)c1 + NO ⇌ CC(=NO)c1cccc(CO)c1 + O | oxime formation | -42 |
| CC(=O)c1cccc(CO)c1 + ClCl ⇌ CC(=O)c1cccc(C(O)Cl)c1 + Cl | chlorination of a saturated carbon | -138 |
| CC(=O)c1cccc(CO)c1 + O[N+](=O)[O-] ⇌ CC(=O)c1cc(CO)ccc1[N+](=O)[O-] + O | nitration of the aromatic ring with nitric acid | -102 |
| CC(=O)c1cccc(CO)c1 + [H][H] ⇌ CC(O)c1cccc(CO)c1 | hydrogenation of the C=O bond | -51 |
| CC(=O)c1cccc(CO)c1 ⇌ CC(=O)c1cccc(C=O)c1 + [H][H] | loss of hydrogen from the alcohol | 59 |
| CC(=O)c1cccc(CO)c1 + C#N ⇌ CC(O)(C#N)c1cccc(CO)c1 | addition of hydrogen cyanide to the carbonyl group | -33 |
| CC(=O)c1cccc(CO)c1 + ClCl ⇌ O=C(CCl)c1cccc(CO)c1 + Cl | chlorination of a saturated carbon | -101 |
| CC(=O)c1cccc(S(C)(=O)=O)c1 + ClCl ⇌ CC(=O)c1ccc(Cl)c(S(C)(=O)=O)c1 + Cl | chlorination of the aromatic ring | -108 |
| CC(=O)c1cccc(S(C)(=O)=O)c1 + C#N ⇌ CC(O)(C#N)c1cccc(S(C)(=O)=O)c1 | addition of hydrogen cyanide to the carbonyl group | -31 |
| CC(=O)c1cccc(S(C)(=O)=O)c1 + O[N+](=O)[O-] ⇌ CC(=O)c1cccc(S(C)(=O)=O)c1[N+](=O)[O-] + O | nitration of the aromatic ring with nitric acid | -77 |
| CC(=O)c1cccc(S(C)(=O)=O)c1 + CO ⇌ COC(C)(O)c1cccc(S(C)(=O)=O)c1 | addition of methanol to the carbonyl group | -33 |
| CC(=O)c1cccc(S(C)(=O)=O)c1 + ClCl ⇌ CS(=O)(=O)c1cccc(C(=O)CCl)c1 + Cl | chlorination of a saturated carbon | -100 |
| CC(=O)c1cccc(S(C)(=O)=O)c1 + O ⇌ CC(O)(O)c1cccc(S(C)(=O)=O)c1 | hydration of the carbonyl group | -15 |
| CC(=O)c1cccc(S(C)(=O)=O)c1 + NO ⇌ CC(=NO)c1cccc(S(C)(=O)=O)c1 + O | oxime formation | -44 |
| CC(=O)c1cccc(S(C)(=O)=O)c1 + O[N+](=O)[O-] ⇌ CC(=O)c1cc([N+](=O)[O-])cc(S(C)(=O)=O)c1 + O | nitration of the aromatic ring with nitric acid | -113 |
| CC(C)(C)c1cccc(Br)c1 + ClCl ⇌ CC(C)(C)c1cc(Cl)cc(Br)c1 + Cl | chlorination of the aromatic ring | -122 |
| CC(C)(C)c1cccc(Br)c1 + C ⇌ CC + CC(C)c1cccc(Br)c1 | exchange of groups with methane | 16 |
| CC(C)(C)c1cccc(Br)c1 + O[N+](=O)[O-] ⇌ CC(C)(C)c1cc(Br)ccc1[N+](=O)[O-] + O | nitration of the aromatic ring with nitric acid | -95 |
| CC(C)(C)c1cccc(Br)c1 + ClCl ⇌ CC(C)(C)c1cc(Br)ccc1Cl + Cl | chlorination of the aromatic ring | -107 |
| CC(C)(C)c1cccc(Br)c1 + ClCl ⇌ CC(C)(CCl)c1cccc(Br)c1 + Cl | chlorination of a saturated carbon | -118 |
| CC(C)(C)c1cccc(Br)c1 + O[N+](=O)[O-] ⇌ CC(C)(C)c1cccc(Br)c1[N+](=O)[O-] + O | nitration of the aromatic ring with nitric acid | -84 |
| CC(C)(C)c1cccc(Br)c1 + Cl ⇌ CC(C)(C)c1cccc(Cl)c1 + Br | exchange of bromine for chlorine | 5 |
| CC(C)(C)c1cccc(C#N)c1 + C ⇌ C#N + Cc1cccc(C(C)(C)C)c1 | exchange of groups with methane | 40 |
| CC(C)(C)c1cccc(C#N)c1 + ClCl ⇌ CC(C)(CCl)c1cccc(C#N)c1 + Cl | chlorination of a saturated carbon | -117 |
| CC(C)(C)c1cccc(C#N)c1 + C ⇌ CC + CC(C)c1cccc(C#N)c1 | exchange of groups with methane | 16 |
| CC(C)(C)c1cccc(C#N)c1 + O[N+](=O)[O-] ⇌ CC(C)(C)c1cc(C#N)ccc1[N+](=O)[O-] + O | nitration of the aromatic ring with nitric acid | -91 |
| CC(C)(C)c1cccc(C#N)c1 + ClCl ⇌ CC(C)(C)c1cc(C#N)ccc1Cl + Cl | chlorination of the aromatic ring | -106 |
| CC(C)(C)c1cccc(C#N)c1 + O ⇌ CC(C)(C)c1cccc(C(N)=O)c1 | addition of water to the C≡N bond | -72 |
| CC(C)(C)c1cccc(C#N)c1 + O[N+](=O)[O-] ⇌ CC(C)(C)c1ccc([N+](=O)[O-])c(C#N)c1 + O | nitration of the aromatic ring with nitric acid | -101 |
| CC(C)(C)c1cccc(C#N)c1 + ClCl ⇌ CC(C)(C)c1cc(Cl)cc(C#N)c1 + Cl | chlorination of the aromatic ring | -119 |
| CC(C)(C)c1cccc(CN)c1 + O[N+](=O)[O-] ⇌ CC(C)(C)c1ccc([N+](=O)[O-])c(CN)c1 + O | nitration of the aromatic ring with nitric acid | -124 |
| CC(C)(C)c1cccc(CN)c1 + ClCl ⇌ CC(C)(C)c1cccc(C(N)Cl)c1 + Cl | chlorination of a saturated carbon | -144 |
| CC(C)(C)c1cccc(CN)c1 + ClCl ⇌ CC(C)(C)c1cc(Cl)cc(CN)c1 + Cl | chlorination of the aromatic ring | -126 |
| CC(C)(C)c1cccc(CN)c1 + ClCl ⇌ CC(C)(CCl)c1cccc(CN)c1 + Cl | chlorination of a saturated carbon | -119 |
| CC(C)(C)c1cccc(CN)c1 + O[N+](=O)[O-] ⇌ CC(C)(C)c1cc(CN)cc([N+](=O)[O-])c1 + O | nitration of the aromatic ring with nitric acid | -134 |
| CC(C)(C)c1cccc(CN)c1 + C ⇌ CC(C)C + Cc1cccc(CN)c1 | exchange of groups with methane | 13 |
| CC(C)(C)c1cccc(CN)c1 + ClCl ⇌ CC(C)(C)c1cc(CN)ccc1Cl + Cl | chlorination of the aromatic ring | -110 |